Conformers of CP(C)[C@@H]1C[C@@H]2CC[C@@H](S[C@H]3CNCSC3)CC[C@H]21 (computed, isolated molecules, atoms numbered as in the SMILES, hydrogens last, ±0.4 kJ/mol):

conformer: shape | relative energy (kJ/mol)
1: C1-P2-C4-C5 -77°; C8-C9-S10-C11 -74°; C9-S10-C11-C12 156°; S10 on C11 equatorial | 0.00
2: C1-P2-C4-C5 -75°; C8-C9-S10-C11 -73°; C9-S10-C11-C12 155°; S10 on C11 equatorial | 5.60
3: C1-P2-C4-C5 -56°; C8-C9-S10-C11 -74°; C9-S10-C11-C12 162°; S10 on C11 equatorial | 7.12
4: C1-P2-C4-C5 -79°; C8-C9-S10-C11 -97°; C9-S10-C11-C12 65°; S10 on C11 equatorial | 11.24
5: C1-P2-C4-C5 -178°; C8-C9-S10-C11 61°; C9-S10-C11-C12 122°; S10 on C11 equatorial | 11.36